**Conformers of Brc1nc(C2CC2)cs1, calculated (isolated molecules, atoms numbered as in the SMILES, hydrogens last, ±0.1 kcal/mol)**

conformer: shape; ΔE (kcal/mol)
1: N3-C4-C5-C6 -146°; 0.00
2: N3-C4-C5-C6 -111°; 0.96